Heats of reaction, calculated (isolated molecules, 298.15 K, from a machine-learned potential, ±0.9 kcal/mol):

reaction,heat of reaction (kcal/mol),Gibbs energy of reaction (kcal/mol)
CC(=O)OCNS(=O)(=O)c1cccc(S)c1 + ClCl (chlorine) = CC(=O)OC(Cl)NS(=O)(=O)c1cccc(S)c1 + Cl (hydrogen chloride),-25.2,-24.5
CC(=O)OCNS(=O)(=O)c1cccc(S)c1 + ClCl (chlorine) = CC(=O)OCNS(=O)(=O)c1ccc(Cl)c(S)c1 + Cl (hydrogen chloride),-25.4,-25.1
CC(=O)OCNS(=O)(=O)c1cccc(S)c1 + ClCl (chlorine) = CC(=O)OCNS(=O)(=O)c1cc(S)ccc1Cl + Cl (hydrogen chloride),-22.8,-22.4
CC(=O)OCNS(=O)(=O)c1cccc(S)c1 + ClCl (chlorine) = O=C(CCl)OCNS(=O)(=O)c1cccc(S)c1 + Cl (hydrogen chloride),-22.8,-21.4
CC(=O)OCNS(=O)(=O)c1cccc(S)c1 + O[N+](=O)[O-] (nitric acid) = CC(=O)OCNS(=O)(=O)c1cc(S)ccc1[N+](=O)[O-] + O (water),-20.0,-18.5
CC(=O)OCNS(=O)(=O)c1cccc(S)c1 + C (methane) = CC (ethane) + O=COCNS(=O)(=O)c1cccc(S)c1,14.6,13.5
CC(=O)OCNS(=O)(=O)c1cccc(S)c1 + O[N+](=O)[O-] (nitric acid) = CC(=O)OCNS(=O)(=O)c1cc(S)cc([N+](=O)[O-])c1 + O (water),-27.3,-25.6
CC(=O)OCNS(=O)(=O)c1cccc(S)c1 + O (water) = CC(=O)O (acetic acid) + O=S(=O)(NCO)c1cccc(S)c1,4.4,2.2